Distorted molecules, calculated positions (Å), displacements from the relaxed shape (Å), forces (kJ/mol/Å, ±0.9) and work on the way back, half of force times distance (kJ/mol). Atoms in the order of the SMILES, hydrogens last

N#CC[C@H](O)[C@@H](O)c1ccccc1

N1: at (-3.579, 0.402, 0.584); moved by (0.005, -0.034, 0.014); force (110.0, 80.6, -48.8); work (1.4)
C2: at (-2.689, 0.991, 0.106); moved by (0.003, 0.008, 0.027); force (-63.7, -71.4, -5.9); work (0.5)
C3: at (-1.521, 1.644, -0.544); moved by (0.005, 0.005, -0.031); force (-0.7, -90.4, 154.4); work (2.6)
C4: at (-0.812, 0.783, -1.567); moved by (0.021, 0.015, -0.015); force (-184.8, -166.7, 41.9); work (3.5)
O5: at (-1.664, 0.632, -2.673); moved by (0.029, -0.045, -0.010); force (-111.2, 197.8, 88.0); work (6.5)
C6: at (-0.486, -0.635, -1.062); moved by (-0.007, -0.011, -0.026); force (-12.9, 85.8, 148.9); work (2.4)
O7: at (0.054, -1.259, -2.159); moved by (-0.051, 0.007, 0.009); force (132.5, -276.1, -111.2); work (4.8)
C8: at (0.442, -0.566, 0.122); moved by (-0.007, 0.005, -0.026); force (3.6, -53.4, 182.7); work (2.5)
C9: at (-0.053, -0.797, 1.470); moved by (-0.008, -0.012, 0.036); force (-154.8, 5.4, -346.7); work (5.7)
C10: at (0.781, -0.671, 2.508); moved by (-0.017, 0.006, -0.028); force (102.0, 1.8, 243.4); work (4.3)
C11: at (2.134, -0.348, 2.343); moved by (-0.006, 0.013, -0.015); force (-14.8, 1.2, 35.0); work (0.2)
C12: at (2.623, -0.131, 1.078); moved by (-0.017, 0.026, 0.003); force (178.7, 0.1, -0.9); work (1.5)
C13: at (1.802, -0.280, -0.019); moved by (0.004, -0.020, 0.006); force (-95.5, 24.7, -110.1); work (0.8)
H14: at (-1.843, 2.548, -0.982); moved by (0.005, -0.012, 0.014); force (-34.3, 96.1, -59.4); work (1.1)
H15: at (-0.833, 1.895, 0.279); moved by (-0.001, 0.003, -0.008); force (-7.7, -4.5, -33.7); work (-0.1)
H16: at (0.076, 1.264, -1.827); moved by (-0.029, 0.000, 0.002); force (158.7, 75.9, -48.4); work (2.3)
H17: at (-1.329, -0.032, -3.222); moved by (0.012, -0.013, 0.005); force (86.2, -147.7, -110.4); work (-1.2)
H18: at (-1.404, -1.142, -0.765); moved by (0.005, -0.014, -0.008); force (-25.1, 19.7, 10.6); work (0.2)
H19: at (0.264, -2.228, -1.962); moved by (-0.003, -0.043, -0.017); force (-49.7, 211.7, -27.8); work (4.2)
H20: at (-1.129, -1.058, 1.578); moved by (-0.039, -0.029, 0.006); force (88.8, 23.0, 8.9); work (2.0)
H21: at (0.410, -0.831, 3.526); moved by (0.004, 0.014, -0.003); force (12.1, 1.5, -39.8); work (-0.1)
H22: at (2.793, -0.286, 3.200); moved by (-0.002, -0.005, -0.013); force (-12.6, 5.0, -4.0); work (0.0)
H23: at (3.708, 0.095, 0.930); moved by (0.024, 0.012, -0.004); force (-110.7, -16.8, 14.0); work (1.5)
H24: at (2.181, -0.133, -1.028); moved by (-0.004, -0.022, -0.004); force (6.2, -3.6, 19.5); work (0.0)

Sum of the work: 46.6 kJ/mol. Energy above the relaxed shape: 46.2 kJ/mol

C#CC[C@H]1CC[C@@H]1c1cccs1

C1: at (1.904, -2.959, -1.427); moved by (-0.049, 0.038, 0.003); force (-22.8, -875.3, -791.6); work (17.3)
C2: at (1.920, -2.150, -0.653); moved by (-0.093, -0.037, -0.042); force (43.9, 812.8, 715.4); work (32.1)
C3: at (1.986, -1.029, 0.291); moved by (-0.070, -0.009, -0.068); force (177.6, -158.6, 144.9); work (10.4)
C4: at (1.318, 0.204, -0.146); moved by (0.050, 0.001, -0.058); force (-273.6, -36.6, 231.9); work (13.6)
C5: at (1.450, 0.733, -1.511); moved by (-0.068, -0.098, -0.038); force (252.5, 503.4, -24.7); work (32.8)
C6: at (-0.034, 1.125, -1.520); moved by (-0.040, -0.016, 0.029); force (-68.5, 29.4, -127.0); work (0.7)
C7: at (-0.269, 0.040, -0.487); moved by (-0.049, 0.005, 0.010); force (178.9, -131.4, -47.2); work (4.9)
C8: at (-1.285, 0.192, 0.530); moved by (-0.013, -0.011, -0.012); force (-69.9, -7.8, 111.3); work (0.2)
C9: at (-2.029, 1.311, 0.798); moved by (0.043, 0.028, 0.002); force (-99.6, -444.5, 336.5); work (8.0)
C10: at (-2.905, 1.091, 1.913); moved by (0.024, -0.005, -0.005); force (17.4, -128.3, 108.6); work (-0.3)
C11: at (-2.765, -0.190, 2.565); moved by (-0.003, -0.065, 0.063); force (175.3, 501.8, -557.2); work (34.1)
S12: at (-1.644, -1.058, 1.689); moved by (-0.070, -0.006, 0.003); force (113.9, -94.5, -64.7); work (3.8)
H13: at (1.894, -3.798, -2.122); moved by (-0.017, -0.013, 0.017); force (-1.8, 85.2, 60.5); work (0.0)
H14: at (1.632, -1.433, 1.277); moved by (-0.029, -0.056, -0.037); force (-14.8, 65.9, -70.0); work (0.3)
H15: at (3.059, -0.792, 0.525); moved by (-0.038, -0.052, -0.007); force (-63.2, -31.8, -42.9); work (-2.2)
H16: at (1.372, 0.927, 0.707); moved by (0.040, -0.041, 0.020); force (15.6, -11.1, -102.5); work (0.5)
H17: at (2.224, 1.746, -1.500); moved by (0.009, 0.082, 0.031); force (-180.7, -282.1, -55.3); work (13.2)
H18: at (1.744, 0.020, -2.258); moved by (-0.056, -0.047, -0.061); force (7.7, -22.3, -25.4); work (-1.1)
H19: at (-0.548, 0.983, -2.483); moved by (-0.052, -0.050, 0.023); force (4.4, 12.9, 30.5); work (0.1)
H20: at (-0.281, 2.147, -1.160); moved by (-0.072, 0.022, -0.024); force (51.5, -63.2, -7.0); work (2.5)
H21: at (-0.281, -0.955, -1.007); moved by (0.048, -0.028, -0.004); force (-36.8, 74.5, 39.9); work (2.0)
H22: at (-2.015, 2.131, 0.261); moved by (0.039, -0.051, 0.064); force (9.1, 378.9, -243.4); work (17.3)
H23: at (-3.614, 1.828, 2.273); moved by (0.020, -0.004, 0.004); force (13.2, -6.0, -2.2); work (-0.1)
H24: at (-3.267, -0.451, 3.358); moved by (0.008, 0.080, 0.001); force (-229.5, -171.1, 381.7); work (7.6)

Sum of the work: 197.8 kJ/mol. Energy above the relaxed shape: 198.6 kJ/mol

N#CCc1ccc([C@H]2CO2)o1

N1: at (-4.312, 1.710, 0.773); moved by (-0.037, -0.042, 0.006); force (434.7, -461.4, 19.2); work (-1.7)
C2: at (-3.470, 0.817, 0.821); moved by (0.037, -0.078, -0.044); force (-477.0, 564.6, -29.4); work (30.2)
C3: at (-2.496, -0.228, 0.915); moved by (0.028, -0.048, -0.069); force (405.6, 619.3, -228.0); work (1.3)
C4: at (-1.045, 0.236, 0.406); moved by (0.153, -0.015, -0.052); force (-1008.2, -228.5, 264.0); work (82.3)
C5: at (-0.740, 1.339, -0.116); moved by (-0.012, -0.063, -0.041); force (440.3, 500.0, -137.4); work (15.6)
C6: at (0.671, 1.134, -0.254); moved by (0.014, -0.034, 0.114); force (245.5, -65.6, -225.6); work (10.0)
C7: at (0.907, -0.278, 0.001); moved by (-0.003, -0.170, -0.007); force (504.9, 1048.3, -391.0); work (88.5)
C8: at (2.122, -0.945, -0.083); moved by (0.006, 0.001, -0.045); force (301.9, -153.9, 83.7); work (1.1)
C9: at (2.755, -1.307, -1.345); moved by (-0.020, -0.049, -0.033); force (272.6, 19.5, 441.9); work (10.5)
O10: at (3.332, -0.176, -0.420); moved by (0.034, 0.085, 0.012); force (-222.8, -143.7, -62.7); work (10.3)
O11: at (-0.154, -0.628, 0.425); moved by (0.060, 0.061, -0.096); force (-475.6, -946.3, 419.9); work (63.3)
H12: at (-2.429, -0.481, 1.841); moved by (0.015, -0.015, -0.193); force (57.4, -142.8, 579.1); work (54.4)
H13: at (-2.872, -0.977, 0.468); moved by (0.019, 0.073, 0.030); force (-210.2, -545.5, -367.9); work (27.4)
H14: at (-1.102, 2.334, -0.203); moved by (0.193, 0.031, 0.028); force (-100.4, -0.2, -2.1); work (9.7)
H15: at (1.369, 1.860, -0.712); moved by (-0.004, 0.007, 0.074); force (-38.8, -70.6, 52.8); work (-1.8)
H16: at (2.294, -1.556, 0.798); moved by (0.059, 0.084, 0.011); force (20.4, -50.4, -20.7); work (1.6)
H17: at (3.504, -2.079, -1.267); moved by (0.129, 0.076, 0.127); force (-34.7, -35.8, -80.6); work (8.7)
H18: at (2.424, -0.836, -2.161); moved by (0.087, 0.038, 0.063); force (-116.0, 93.1, -315.3); work (13.2)

Sum of the work: 424.6 kJ/mol. Energy above the relaxed shape: 405.9 kJ/mol

ClC1=CC1

Cl1: at (-0.318, -0.351, 2.477); moved by (0.011, -0.043, 0.070); force (72.5, 22.4, -172.8); work (6.1)
C2: at (0.115, -0.129, 0.743); moved by (0.094, 0.014, -0.023); force (-270.2, -57.6, 429.5); work (18.0)
C3: at (0.886, -0.313, -0.222); moved by (0.023, -0.043, -0.020); force (304.7, -40.6, -323.6); work (-7.6)
C4: at (-0.564, 0.250, -0.476); moved by (-0.043, -0.033, 0.073); force (191.4, 435.8, -0.8); work (11.3)
H5: at (1.850, -0.594, -0.759); moved by (0.027, -0.049, -0.169); force (-167.6, 47.5, 111.5); work (12.8)
H6: at (-1.205, -0.290, -1.056); moved by (0.024, 0.069, 0.009); force (-170.4, -181.3, -87.3); work (8.7)
H7: at (-0.688, 1.410, -0.695); moved by (-0.061, 0.069, 0.072); force (39.6, -226.4, 43.6); work (7.4)

Sum of the work: 56.9 kJ/mol. Energy above the relaxed shape: 60.1 kJ/mol